## Calculated isomers (gas phase, 298.15 K, ±0.4 kcal/mol)

### C10H8BClN6O5S

isomer	enthalpy above the lowest of these (kcal/mol)
CCOCC(=O)OB(O)c1nsnc1/N=N/c1nc(C#CCl)no1	0.0
CCOCC(=O)OB(O)c1nsnc1/N=N\c1nc(C#CCl)no1	8.5

### C7H14BrNO

isomer	enthalpy above the lowest of these (kcal/mol)
CC(=O)NCCCCCBr	7.7
CO/C(CC(C)C)=N/CBr	31.3
CC(=O)[C@H](Br)CCN(C)C	31.9
CC(C)[C@H](Br)CCC(N)=O	0.0
CCCC[C@H](Br)NC(C)=O	6.2
CC[C@H](Br)CCNC(C)=O	4.7
CC(C)[C@H]1CN(Br)CCO1	49.1
CN(C)[C@H]1CCC[C@H](Br)O1	30.0
CC(C)(C)CC(=O)NCBr	5.7
CC(C)(C)C[C@H](Br)C(N)=O	3.0
CC(=O)CC[C@H](Br)N(C)C	23.8
CC(C)(C)COC(=N)CBr	22.9